# Bonds broken and formed, calculated (isolated molecules, 298.15 K, bond dissociation enthalpies in kJ/mol, from a machine-learned potential, ±1.9 kJ/mol)

C=CN(C)CC(N)=O + hydrogen ([H][H]) → C=CN(C)CC=O + ammonia (N); broken C-N in C=CN(C)CC(N)=O 415.9, H-H in hydrogen ([H][H]) 435.4; formed C-H in C=CN(C)CC=O 367.1, N-H in ammonia (N) 448.6; ΔH 851.3 - 815.7 = 35.6 kJ/mol